## Vibrations, computed (isolated molecules, harmonic)

### CC[C@]1(C(=O)Oc2ccnnc2)SC[C@@H](C)[C@@]1(CCO)SC, C15H22N2O3S2

Vibrational wavenumbers, cm⁻¹: 18, 23, 49, 74, 81, 101, 130, 133, 137, 141, 162, 178, 186, 186, 191, 215, 219, 235, 260, 272, 285, 292, 309, 330, 357, 388, 390, 406, 413, 446, 477, 495, 513, 520, 534, 577, 593, 662, 676, 719, 739, 752, 762, 780, 822, 841, 865, 873, 896, 902, 917, 934, 954, 962, 976, 978, 989, 990, 1009, 1022, 1036, 1067, 1074, 1093, 1101, 1104, 1106, 1132, 1148, 1154, 1164, 1180, 1204, 1245, 1252, 1258, 1270, 1298, 1309, 1327, 1352, 1357, 1366, 1373, 1381, 1386, 1411, 1416, 1419, 1447, 1476, 1477, 1481, 1487, 1495, 1501, 1509, 1509, 1510, 1514, 1516, 1605, 1633, 1776, 3030, 3035, 3040, 3042, 3052, 3057, 3062, 3068, 3086, 3098, 3108, 3113, 3121, 3123, 3129, 3132, 3145, 3156, 3195, 3201, 3221, 3778
Zero-point energy: 947 kJ/mol
Entropy at 298.15 K (vibrations below 60 cm^-1 counted as 60): 651.5 J/(mol K)
Rotational constants (GHz): 0.379, 0.178, 0.174

### O=S(=O)(Nc1ccccc1)[C@H]1CC[C@H]2CCCC[C@H]2C1, C16H23NO2S

Vibrational wavenumbers, cm⁻¹: 24, 28, 36, 58, 116, 128, 139, 170, 184, 194, 238, 254, 282, 302, 335, 342, 349, 388, 413, 415, 459, 473, 507, 512, 535, 550, 558, 600, 625, 626, 652, 707, 765, 770, 778, 798, 830, 848, 856, 867, 894, 899, 910, 925, 928, 953, 986, 992, 1005, 1006, 1008, 1018, 1033, 1051, 1076, 1090, 1105, 1110, 1121, 1144, 1146, 1155, 1171, 1173, 1188, 1201, 1220, 1233, 1251, 1272, 1276, 1291, 1302, 1306, 1314, 1325, 1332, 1347, 1356, 1368, 1372, 1374, 1382, 1385, 1391, 1394, 1400, 1418, 1436, 1488, 1492, 1495, 1497, 1504, 1509, 1511, 1520, 1533, 1640, 1651, 3004, 3013, 3018, 3025, 3030, 3034, 3039, 3040, 3044, 3045, 3066, 3069, 3080, 3082, 3092, 3094, 3097, 3168, 3188, 3197, 3211, 3224, 3581
Zero-point energy: 981 kJ/mol
Entropy at 298.15 K (vibrations below 60 cm^-1 counted as 60): 562.7 J/(mol K)
Rotational constants (GHz): 0.591, 0.178, 0.163

### O=S(=O)(Nc1ccccc1)[C@H]1CC[C@H]2CCCC[C@@H]2C1, C16H23NO2S

Vibrational wavenumbers, cm⁻¹: 19, 29, 36, 69, 90, 135, 163, 175, 207, 242, 262, 283, 296, 319, 332, 336, 345, 385, 414, 437, 440, 480, 491, 504, 510, 539, 548, 562, 625, 630, 684, 708, 739, 766, 766, 824, 837, 848, 852, 863, 882, 899, 910, 918, 928, 950, 986, 989, 1001, 1006, 1011, 1018, 1050, 1051, 1076, 1081, 1104, 1106, 1119, 1142, 1150, 1168, 1174, 1184, 1189, 1199, 1201, 1236, 1252, 1266, 1286, 1290, 1303, 1306, 1326, 1338, 1344, 1346, 1348, 1372, 1376, 1380, 1385, 1388, 1394, 1395, 1409, 1411, 1434, 1479, 1488, 1490, 1493, 1495, 1500, 1507, 1508, 1533, 1640, 1652, 2960, 3002, 3012, 3013, 3018, 3023, 3028, 3035, 3038, 3048, 3053, 3063, 3064, 3074, 3079, 3082, 3104, 3169, 3188, 3198, 3211, 3228, 3582
Zero-point energy: 980 kJ/mol
Entropy at 298.15 K (vibrations below 60 cm^-1 counted as 60): 557.4 J/(mol K)
Rotational constants (GHz): 0.653, 0.181, 0.162

### O=S(=O)(Nc1ccccc1)[C@H]1CC[C@@H]2CCCC[C@H]2C1, C16H23NO2S

Vibrational wavenumbers, cm⁻¹: 23, 27, 39, 69, 116, 135, 139, 168, 185, 227, 246, 272, 285, 312, 335, 341, 344, 405, 411, 414, 449, 465, 494, 499, 510, 539, 549, 564, 616, 625, 654, 708, 766, 769, 792, 826, 848, 850, 854, 866, 879, 908, 911, 928, 933, 946, 986, 991, 1006, 1013, 1018, 1023, 1050, 1059, 1074, 1079, 1101, 1104, 1122, 1138, 1148, 1169, 1173, 1181, 1189, 1201, 1219, 1236, 1251, 1276, 1277, 1289, 1301, 1304, 1316, 1324, 1342, 1344, 1348, 1370, 1374, 1380, 1385, 1387, 1391, 1393, 1405, 1407, 1436, 1485, 1489, 1492, 1493, 1496, 1505, 1508, 1509, 1533, 1640, 1651, 2968, 2980, 3007, 3012, 3014, 3018, 3023, 3028, 3036, 3042, 3061, 3066, 3069, 3076, 3080, 3089, 3096, 3169, 3188, 3198, 3211, 3225, 3580
Zero-point energy: 980 kJ/mol
Entropy at 298.15 K (vibrations below 60 cm^-1 counted as 60): 560.2 J/(mol K)
Rotational constants (GHz): 0.530, 0.181, 0.161

### CC(=O)C(=O)CC(=O)CC(=O)O, C7H8O5

Vibrational wavenumbers, cm⁻¹: 26, 48, 57, 66, 98, 123, 157, 205, 222, 313, 333, 365, 420, 457, 513, 543, 567, 575, 638, 662, 702, 801, 818, 898, 943, 949, 985, 1040, 1080, 1156, 1175, 1207, 1256, 1272, 1300, 1366, 1401, 1410, 1437, 1454, 1471, 1475, 1761, 1774, 1777, 1794, 3054, 3056, 3072, 3123, 3130, 3160, 3175, 3760
Zero-point energy: 387 kJ/mol
Entropy at 298.15 K (vibrations below 60 cm^-1 counted as 60): 472.6 J/(mol K)
Rotational constants (GHz): 1.277, 0.722, 0.561